Isomers (calculated, isolated molecules, 298.15 K)

C3H9BO3S2 (±0.4 kcal/mol)

| isomer | relative enthalpy (kcal/mol) |
| --- | --- |
| C[S@](=O)CBS(C)(=O)=O | 112.0 |
| C[S@](=O)CSCB(O)O | 12.9 |
| COCSSCB(O)O | 9.5 |
| OCCSSCB(O)O | 0.0 |

C5H4ClNO (±0.18 kcal/mol)

| isomer | relative enthalpy (kcal/mol) |
| --- | --- |
| C#CCC(=O)/N=C/Cl | 1.1 |
| C#CCC(=O)/N=C\Cl | 0.0 |